**Enthalpies of homolysis, computed (isolated molecules, 298.15 K, ±0.5 kcal/mol)**

**CS(=O)(=O)CC(=O)c1cccc(Cl)c1**

bond: radicals formed | enthalpy of homolysis (kcal/mol)
C-S: [CH3] (methyl radical) + O=C(C[S](=O)=O)c1cccc(Cl)c1 | 74.4
C-S: C[S](=O)=O + [CH2]C(=O)c1cccc(Cl)c1 | 64.7
C-C: [CH2]S(C)(=O)=O + O=[C]c1cccc(Cl)c1 | 85.8
C-C: CS(=O)(=O)C[C]=O + Clc1c[c]ccc1 | 100.3
C-Cl: CS(=O)(=O)CC(=O)c1c[c]ccc1 + [Cl] (chlorine atom) | 96.5
C-H: [CH2]S(=O)(=O)CC(=O)c1cccc(Cl)c1 + [H] (hydrogen atom) | 104.7
C-H: CS(=O)(=O)[CH]C(=O)c1cccc(Cl)c1 + [H] (hydrogen atom) | 98.9
C-H: CS(=O)(=O)CC(=O)c1[c]ccc(Cl)c1 + [H] (hydrogen atom) | 112.9
C-H: CS(=O)(=O)CC(=O)c1c[c]cc(Cl)c1 + [H] (hydrogen atom) | 113.4
C-H: CS(=O)(=O)CC(=O)c1cc[c]c(Cl)c1 + [H] (hydrogen atom) | 114.7
C-H: CS(=O)(=O)CC(=O)c1[c]c(Cl)ccc1 + [H] (hydrogen atom) | 114.1

**FC(F)CO[SiH2]S**

C-F: [F] (fluorine atom) + F[CH]CO[SiH2]S | 120.7
C-C: F[CH]F + [CH2]O[SiH2]S | 92.0
C-O: [CH2]C(F)F + [O][SiH2]S | 97.1
O-Si: [O]CC(F)F + [SiH2]S | 115.8
S-Si: FC(F)CO[SiH2] + [SH] (sulfanyl radical) | 93.9
C-H: F[C](F)CO[SiH2]S + [H] (hydrogen atom) | 102.2
C-H: FC(F)[CH]O[SiH2]S + [H] (hydrogen atom) | 97.1
Si-H: FC(F)CO[SiH]S + [H] (hydrogen atom) | 91.7
S-H: FC(F)CO[SiH2][S] + [H] (hydrogen atom) | 89.7

**CC(N=O)P(C)C**

C-C: [CH3] (methyl radical) + CP(C)[CH]N=O | 58.7
C-N: C[CH]P(C)C + [N]=O | 37.1
C-P: C[CH]N=O + C[P]C | 42.7
C-P: C[P]C(C)N=O + [CH3] (methyl radical) | 74.9
C-H: [CH2]C(N=O)P(C)C + [H] (hydrogen atom) | 100.4
C-H: C[C](N=O)P(C)C + [H] (hydrogen atom) | 68.7
C-H: [CH2]P(C)C(C)N=O + [H] (hydrogen atom) | 97.4

**BrC1CCC=CC1C1CO1**

C-Br: [Br] (bromine atom) + [CH]1CCC=CC1C1CO1 | 71.9
C-C: BrC1[CH]C=CCC1 + [CH]1CO1 | 79.1
C-H: Br[C]1CCC=CC1C1CO1 + [H] (hydrogen atom) | 97.7
C-H: BrC1[CH]CC=CC1C1CO1 + [H] (hydrogen atom) | 96.3
C-H: BrC1C[CH]C=CC1C1CO1 + [H] (hydrogen atom) | 84.8
C-H: BrC1CC[C]=CC1C1CO1 + [H] (hydrogen atom) | 110.6
C-H: BrC1CCC=[C]C1C1CO1 + [H] (hydrogen atom) | 110.9
C-H: BrC1CCC=C[C]1C1CO1 + [H] (hydrogen atom) | 80.2
C-H: BrC1CCC=CC1[C]1CO1 + [H] (hydrogen atom) | 103.1
C-H: BrC1CCC=CC1C1[CH]O1 + [H] (hydrogen atom) | 104.5